One bond to hydrogen stretched or pressed, computed positions (Å) and forces (eV/Å, ±0.009). Atoms in the order of the SMILES, hydrogens last

molecule,bond,relaxed length (Å),length (Å),"force on H, away from its neighbour (eV/Å)",energy above the relaxed shape (eV)
C=C(C)[C@@H](CC=O)Cc1ccc(F)cc1,C4–H21,1.091,1.418,-4.363,0.969
C=CCC(=O)O[C@@H](C)CC,C3–H15,1.089,1.002,3.722,0.149
CC#Cc1ccc(C2CC2)cc1,C10–H22,1.081,1.297,-4.155,0.551

C=C(C)[C@@H](CC=O)Cc1ccc(F)cc1

{"atoms": ["C", "C", "C", "C", "C", "C", "O", "C", "C", "C", "C", "C", "F", "C", "C", "H", "H", "H", "H", "H", "H", "H", "H", "H", "H", "H", "H", "H", "H", "H"],
 "positions": [[-0.226, -2.317, 0.705], [0.751, -1.406, 0.699], [2.134, -1.747, 0.224], [0.488, 0.009, 1.153], [1.442, 0.424, 2.27], [0.972, 1.61, 3.067], [-0.084, 2.174, 2.907], [0.564, 1.014, -0.013], [-0.532, 0.804, -1.019], [-1.817, 1.279, -0.752], [-2.863, 1.06, -1.639], [-2.604, 0.355, -2.801], [-3.612, 0.138, -3.665], [-1.346, -0.13, -3.104], [-0.314, 0.1, -2.2], [-0.05, -3.331, 0.372], [-1.223, -2.066, 1.038], [2.423, -1.133, -0.632], [2.194, -2.791, -0.075], [2.878, -1.574, 1.004], [-0.831, 0.064, 1.671], [1.588, -0.39, 2.988], [2.441, 0.659, 1.889], [1.669, 1.949, 3.855], [1.54, 0.939, -0.498], [0.486, 2.02, 0.401], [-1.998, 1.828, 0.164], [-3.861, 1.425, -1.445], [-1.188, -0.674, -4.023], [0.676, -0.278, -2.422]],
 "forces": [[0.057, -0.029, -0.018], [-0.437, 0.002, 0.143], [0.058, 0.051, -0.012], [-3.109, 0.113, 1.246], [-0.361, -0.028, 0.056], [-0.075, 0.075, 0.008], [0.094, 0.019, 0.042], [-0.331, 0.012, 0.181], [-0.001, 0.007, -0.036], [0.013, 0.022, 0.022], [-0.008, -0.003, -0.005], [0.032, -0.013, -0.002], [0.004, -0.001, -0.008], [-0.052, 0.007, 0.0], [0.025, 0.007, 0.02], [0.013, -0.017, -0.016], [0.018, 0.014, 0.005], [0.007, -0.01, 0.007], [-0.022, 0.025, 0.006], [-0.002, -0.003, -0.004], [4.067, -0.151, -1.572], [-0.009, -0.018, 0.001], [-0.004, 0.008, -0.065], [-0.005, -0.004, 0.001], [0.012, -0.054, 0.032], [0.009, -0.016, -0.008], [0.002, -0.015, -0.02], [0.005, 0.004, 0.002], [0.002, -0.004, -0.009], [-0.002, 0.002, -0.002]]}

C=CCC(=O)O[C@@H](C)CC

{"atoms": ["C", "C", "C", "C", "O", "O", "C", "C", "C", "C", "H", "H", "H", "H", "H", "H", "H", "H", "H", "H", "H", "H", "H", "H"],
 "positions": [[-2.771, 1.806, 2.755], [-1.562, 1.254, 2.696], [-1.217, 0.12, 1.785], [0.014, 0.396, 0.955], [0.807, 1.279, 1.163], [0.119, -0.496, -0.042], [1.28, -0.371, -0.899], [2.472, -1.023, -0.234], [0.905, -1.022, -2.214], [-0.256, -0.332, -2.913], [-3.58, 1.459, 2.124], [-2.984, 2.619, 3.432], [-0.763, 1.626, 3.324], [-0.999, -0.784, 2.359], [-1.979, -0.105, 1.175], [1.466, 0.695, -1.042], [3.347, -0.937, -0.877], [2.695, -0.54, 0.715], [2.273, -2.08, -0.06], [0.667, -2.072, -2.027], [1.791, -1.006, -2.852], [-0.023, 0.714, -3.114], [-1.152, -0.364, -2.297], [-0.482, -0.814, -3.862]],
 "forces": [[-0.053, -0.017, -0.039], [0.124, -0.011, 0.04], [2.664, 0.794, 2.133], [0.03, 0.038, 0.088], [0.024, 0.004, -0.023], [-0.001, -0.013, -0.003], [-0.004, 0.031, -0.026], [0.007, -0.03, 0.015], [-0.013, -0.014, -0.008], [0.012, 0.013, 0.023], [0.009, 0.007, 0.016], [-0.004, 0.01, 0.009], [-0.01, 0.011, 0.003], [0.058, 0.005, 0.053], [-2.832, -0.831, -2.267], [-0.001, -0.017, 0.009], [-0.003, 0.003, 0.004], [-0.002, 0.003, -0.004], [-0.001, 0.016, -0.004], [0.006, 0.013, 0.001], [-0.001, -0.001, 0.003], [0.002, -0.007, -0.001], [-0.008, 0.003, 0.005], [-0.003, -0.011, -0.026]]}

CC#Cc1ccc(C2CC2)cc1

{"atoms": ["C", "C", "C", "C", "C", "C", "C", "C", "C", "C", "C", "C", "H", "H", "H", "H", "H", "H", "H", "H", "H", "H", "H", "H"],
 "positions": [[0.116, 2.423, 4.898], [0.138, 1.807, 3.575], [0.157, 1.299, 2.478], [0.181, 0.699, 1.18], [1.18, 1.029, 0.259], [1.198, 0.442, -0.998], [0.229, -0.487, -1.378], [0.279, -1.092, -2.73], [-0.994, -1.403, -3.478], [-0.151, -2.521, -2.95], [-0.767, -0.814, -0.453], [-0.793, -0.232, 0.805], [0.997, 2.14, 5.47], [-0.766, 2.109, 5.454], [0.099, 3.509, 4.817], [1.939, 1.746, 0.537], [1.978, 0.709, -1.699], [1.108, -0.752, -3.336], [-1.003, -1.229, -4.543], [-1.921, -1.184, -2.969], [0.415, -3.111, -3.653], [-0.579, -3.168, -1.911], [-1.535, -1.531, -0.712], [-1.57, -0.495, 1.509]],
 "forces": [[-0.019, -0.012, 0.008], [-0.001, -0.002, -0.024], [0.002, 0.012, 0.02], [0.033, 0.014, 0.007], [-0.024, -0.014, 0.008], [0.005, 0.014, 0.001], [-0.029, 0.005, 0.021], [-0.054, -0.1, 0.112], [-0.037, -0.09, 0.118], [-1.283, -1.737, 3.026], [-0.004, 0.025, 0.018], [-0.012, -0.023, -0.039], [0.009, -0.002, 0.005], [0.011, 0.007, -0.008], [-0.002, -0.001, -0.003], [0.012, 0.008, 0.003], [0.002, -0.001, -0.001], [0.025, -0.025, 0.009], [-0.012, -0.024, -0.036], [0.003, 0.022, -0.004], [-0.032, -0.133, 0.1], [1.397, 2.039, -3.34], [0.009, 0.013, -0.006], [0.001, 0.002, 0.005]]}